**Computed proton affinities (gas phase, 298.15 K, from a machine-learned potential, ±0.02 eV)**

CC(=O)NCCCC(C)(C)C

{"ion_formed": "CC(=[OH+])NCCCC(C)(C)C", "atom": "O", "proton_affinity_ev": 9.340}

CC(=O)NCCCC(C)C

{"ion_formed": "CC(=[OH+])NCCCC(C)C", "atom": "O", "proton_affinity_ev": 9.381}

CC(=O)NCCCC(F)(F)F

{"ion_formed": "CC(=[OH+])NCCCC(F)(F)F", "atom": "O", "proton_affinity_ev": 9.276}

CC(=O)NCCCC(N)=O

{"ion_formed": "CC(=O)NCCCC(N)=[OH+]", "atom": "O", "proton_affinity_ev": 9.997}
{"ion_formed": "CC(=[OH+])NCCCC(N)=O", "atom": "O", "proton_affinity_ev": 9.953}

CC(=O)NCCCC1CC1

{"ion_formed": "CC(=[OH+])NCCCC1CC1", "atom": "O", "proton_affinity_ev": 9.427}

CC(=O)NCCCCCO

{"ion_formed": "CC(=[OH+])NCCCCCO", "atom": "O", "proton_affinity_ev": 9.827}